Conformers, calculated (gas phase, atoms numbered as in the SMILES, hydrogens last, ±0.1 kcal/mol):

CC(C)(C)[C@@H]1CN(C(F)(F)F)CCO1

conformer	shape	energy above the lowest (kcal/mol)
1	C1-C2-C5-C6 -176°; C6-N7-C8-F9 -51°; C2 on C5 equatorial; C8 on N7 axial	0.00
2	C1-C2-C5-C6 179°; C6-N7-C8-F9 62°	4.00
3	C1-C2-C5-C6 178°; C6-N7-C8-F9 50°	4.18
4	C1-C2-C5-C6 176°; C6-N7-C8-F9 61°	4.43

CC(C)(C)[C@@H]1CN(C=O)CCO1

conformer	shape	energy above the lowest (kcal/mol)
1	C1-C2-C5-C6 65°; C6-N7-C8-O9 -3°	0.00
2	C1-C2-C5-C6 43°; C6-N7-C8-O9 -3°	4.54
3	C1-C2-C5-C6 61°; C6-N7-C8-O9 175°	5.32
4	C1-C2-C5-C6 55°; C6-N7-C8-O9 -180°	5.32

CC(C)(C)[C@@H]1CN(F)CCO1

conformer	shape	energy above the lowest (kcal/mol)
1	C1-C2-C5-C6 63°; C2 on C5 equatorial; F8 on N7 axial	0.00
2	C1-C2-C5-C6 -63°	6.25